Bond dissociation enthalpy by substituent, calculated (gas phase, 298.15 K, ±0.02 eV)

substituent: molecule | product | bond dissociation enthalpy (eV)
silyl: COCc1ccc([SiH3])cc1 | COCc1[c]cc([SiH3])cc1 + [H] | 4.875
4-methylphenyl: COCc1ccc(-c2ccc(C)cc2)cc1 | COCc1[c]cc(-c2ccc(C)cc2)cc1 + [H] | 4.880
H: COCc1ccccc1 | COCc1[c]cccc1 + [H] | 4.884
methylsulfinyl: COCc1ccc(S(C)=O)cc1 | COCc1[c]cc(S(C)=O)cc1 + [H] | 4.885
2-oxopropyl: COCc1ccc(CC(C)=O)cc1 | COCc1[c]cc(CC(C)=O)cc1 + [H] | 4.888
methyl: COCc1ccc(C)cc1 | COCc1[c]cc(C)cc1 + [H] | 4.889
trifluoromethoxy: COCc1ccc(OC(F)(F)F)cc1 | COCc1[c]cc(OC(F)(F)F)cc1 + [H] | 4.906
nitro: COCc1ccc([N+](=O)[O-])cc1 | COCc1[c]cc([N+](=O)[O-])cc1 + [H] | 4.910